# Enthalpies of homolysis, computed (gas phase, 298.15 K, machine-learned potential, ±0.5 kcal/mol)

## Oc1ccc2c(S)c[nH]c2c1

bond,radicals formed,enthalpy of homolysis (kcal/mol)
S-H,Oc1ccc2c([S])c[nH]c2c1 + [H],74.3
O-H,[O]c1ccc2c(S)c[nH]c2c1 + [H],83.3
N-H,Oc1ccc2c(c1)[N]C=C2S + [H],85.4
C-S,Oc1ccc2[c]c[nH]c2c1 + [SH],95.5
C-O,[OH] + Sc1c[nH]c2c[c]ccc12,111.0
C-H,Oc1[c]cc2c(S)c[nH]c2c1 + [H],113.6
C-H,Oc1c[c]c2c(S)c[nH]c2c1 + [H],114.1
C-H,Oc1[c]c2[nH]cc(S)c2cc1 + [H],114.8
C-H,Oc1ccc2c(S)[c][nH]c2c1 + [H],117.5

## Oc1ccc2cc[nH]c2c1

bond,radicals formed,enthalpy of homolysis (kcal/mol)
O-H,[O]c1ccc2cc[nH]c2c1 + [H],82.4
N-H,Oc1ccc2c(c1)[N]C=C2 + [H],89.9
C-O,[OH] + [c]1ccc2cc[nH]c2c1,110.9
C-H,Oc1c[c]c2cc[nH]c2c1 + [H],113.1
C-H,Oc1[c]cc2cc[nH]c2c1 + [H],113.5
C-H,Oc1[c]c2[nH]ccc2cc1 + [H],114.7
C-H,Oc1ccc2c[c][nH]c2c1 + [H],119.3
C-H,Oc1ccc2[c]c[nH]c2c1 + [H],119.8